# Geometry (calculated, isolated molecules, Å, at the energy minimum)

29
C13H12F3N
H 0.5532 4.1078 -1.9385
C -1.1603 -1.7980 0.9504
C -0.0577 -1.2777 0.2830
C 2.3508 -0.5627 0.2669
H 0.2545 -2.3321 3.9836
H 3.2875 -1.0526 0.5064
C 2.3907 0.4776 -0.5836
H -1.7318 2.4660 -4.8957
H -0.5911 2.8595 -1.4114
H -0.1377 -1.0285 -0.7655
C 1.1628 -1.1084 0.9415
C 1.2639 -1.5135 2.2778
F -1.9130 -3.7575 3.7812
C -2.2313 -2.6887 3.0403
C -1.4467 2.5772 -3.8598
H 3.3340 0.7557 -1.0347
H 2.2097 -1.4106 2.7924
H 0.5607 3.0346 -4.2692
C -1.0474 -2.1655 2.2842
F -3.2325 -3.0468 2.2325
H 0.3339 1.2233 -0.3737
H -2.2150 2.4245 -3.1128
F -2.7186 -1.7681 3.8858
H -2.0978 -1.9295 0.4311
C 1.2689 1.3419 -0.9280
C 0.2419 3.0717 -2.0927
C -0.2016 2.8950 -3.5126
C 0.1684 -2.0294 2.9498
N 1.4017 2.2349 -1.8288

Structure: C=CC/N=C/C=C\c1ccc(C(F)(F)F)cc1

35
C15H14N2OS3
S -1.4773 -3.4733 -0.3349
C -0.4676 -2.9126 1.0643
S -1.1306 1.0702 3.5927
C -1.0023 1.3215 1.8870
C 0.3254 1.9568 3.8820
N -1.6747 -1.9932 -2.5741
C 0.8918 0.6048 -2.8051
C -1.5848 1.1535 -0.4135
H 1.5665 -2.4866 1.5835
C 1.0791 -1.3434 -0.1674
S -0.0080 2.1715 -2.4464
H 2.1060 -1.2159 -0.5150
H -2.7613 0.2849 1.1539
C -0.4294 1.8854 -0.7572
C 0.0854 -0.5837 -2.4505
C 0.1339 -1.3820 -1.3256
H -0.5198 -3.7278 1.7840
C -0.9878 -2.2317 -1.4617
H 1.1225 0.6538 -3.8694
C 0.1446 2.0717 1.5805
H -1.3454 -0.5989 -4.0169
N -0.9935 -0.9882 -3.1620
H 1.8265 0.5976 -2.2486
H 1.5748 3.1768 -1.0015
H -2.2294 0.8030 -1.2078
H 1.3814 -3.4658 0.1294
O 1.5543 3.0476 -0.0402
H 0.6772 2.0784 4.8928
C 0.4300 2.3509 0.2332
H -0.9320 -2.0317 1.5111
H 0.8496 -0.4787 0.4634
H 1.8063 3.0080 2.7183
C 0.8965 2.4306 2.7464
C 0.9744 -2.6130 0.6754
C -1.8824 0.8594 0.8998

Structure: Oc1c(SCc2[nH]nc3c2CCCS3)ccc2sccc12

31
C12H18O
C -0.2364 0.3236 2.5298
H -2.3674 2.5358 0.9738
H -0.8363 -2.8922 -0.6975
H -1.7287 0.6929 -0.5762
C -0.3211 -2.6752 -1.6349
H -0.2768 1.3605 2.8658
H 0.7987 0.1246 2.2445
C 3.1889 -1.2792 -0.8906
H -0.8938 -3.0644 -2.4709
O -0.7339 -0.5374 -2.6075
C -0.1612 -1.1852 -1.7590
H 3.0769 -1.8762 0.0055
C -1.0027 1.0174 0.1743
C 2.1709 -0.5728 -1.3800
H 2.3039 0.0185 -2.2801
H -2.7730 -0.9834 0.5479
H 4.1577 -1.2742 -1.3682
H 0.4107 1.4950 -1.3673
H -0.4905 -0.3264 3.3643
H -0.9756 4.4818 0.7364
H 1.1402 1.3317 0.2247
H 0.6574 -3.1534 -1.5874
C 0.3908 0.9088 -0.4475
C 0.7979 -0.5278 -0.7683
C -2.1082 -0.8416 1.3901
C -0.6069 3.5124 0.4337
H 0.3926 3.4721 0.0244
C -1.1670 0.1056 1.3735
H 0.8075 -1.1328 0.1416
C -1.3710 2.4280 0.5570
H -2.2436 -1.4865 2.2485

Structure: C=C[C@@H](C[C@H](C=C)C(C)=O)C(=C)C

31
C12H18O
C -0.3442 1.0598 -0.8408
C -0.0425 1.7927 -2.1186
C -0.3655 0.3409 2.7804
H 1.5387 0.6251 1.9710
H -0.2135 1.0270 3.6011
C 0.5906 0.1030 1.8834
H 0.6096 -0.7570 -1.4410
C -2.8670 1.4241 -0.4939
H 1.6696 0.3631 -0.5932
C 0.8990 -3.2013 -0.0608
H -1.3236 -0.1604 2.7207
C 0.4361 -0.8238 0.7159
C 1.3530 -2.0298 0.7607
H 3.1178 -2.9431 1.4465
C 2.4837 -2.0673 1.4686
H -0.3207 1.7750 -0.0155
H -0.0186 -3.6184 0.3581
H -2.8099 1.5089 0.5930
H -0.0158 1.1803 -3.0141
H 0.3949 3.5776 -3.1476
H 0.1589 3.7323 -1.3204
H 1.6551 -3.9832 -0.0833
C 0.6634 -0.0619 -0.6033
H -2.7259 2.4240 -0.9042
H 0.6698 -2.9090 -1.0857
H -3.8350 1.0272 -0.7828
C 0.1792 3.1036 -2.2012
H 2.8026 -1.2445 2.0916
H -0.5916 -1.2000 0.7144
C -1.7657 0.5147 -0.9631
O -1.9824 -0.5798 -1.4358

Structure: C=C[C@H](C[C@H](C=C)C(=C)C)C(C)=O